**Computed geometry of C#C[C@@H]1CCO[C@H](C(=O)O[Si](C)(C)C)C1, C11H18O3Si (isolated molecules, Å, at the energy minimum)**

Rotational constants (GHz): 0.981, 0.359, 0.328

33
C#C[C@@H]1CCO[C@H](C(=O)O[Si](C)(C)C)C1 C11H18O3Si
H -1.2012 4.0558 -1.3223
H -3.1611 2.8662 -0.4161
H -1.5930 -3.2586 0.3893
C -0.8638 0.8328 -1.5179
H 1.0566 3.5668 -0.6091
H -2.1130 1.8561 0.5908
C 0.8112 1.7407 1.9823
C -1.0887 3.4753 -0.4049
H 2.2757 -3.1345 -1.3695
O -1.6123 -0.5172 0.3568
C 0.3409 1.7756 -1.5420
C -0.6227 -3.6119 0.0442
C 0.8107 -1.8597 2.1320
H -1.1806 4.1521 0.4446
C 0.5932 2.2167 0.8961
H -0.1224 -1.4184 2.4792
O 0.3652 -0.9672 -0.6036
H 0.9976 1.3200 2.9390
C -0.7656 -0.2631 -0.4600
C 0.2951 2.8106 -0.4101
H -0.3826 -4.5341 0.5763
O -2.0830 1.5260 -1.4517
C -2.1734 2.4181 -0.3435
H 2.6792 -3.7819 0.2208
H -0.6998 -3.8509 -1.0171
H -0.8848 0.2926 -2.4668
H 3.0872 -2.1135 -0.1801
H 1.2625 1.1983 -1.5092
H 1.6160 -1.1407 2.2842
H 0.3075 2.3163 -2.4888
H 1.0254 -2.7398 2.7411
Si 0.6895 -2.3367 0.3443
C 2.3346 -2.8919 -0.3082